## Computed bonds broken and formed (isolated molecules, 298.15 K, bond dissociation enthalpies in kcal/mol, from a machine-learned potential, ±0.5 kcal/mol)

NCC1COC(C2CC2)C1 + F → FC1CC1 + NCC1CCOC1
Broken: C-C in NCC1COC(C2CC2)C1 95.0, F-H in F 136.3
Formed: C-F in FC1CC1 119.8, C-H in NCC1CCOC1 93.4
ΔH = 231.3 - 213.2 = 18.1 kcal/mol

NCC1COC(C=O)C1 + O → NCC1COC(O)C1 + C=O
Broken: C-C in NCC1COC(C=O)C1 77.8, O-H in O 118.6
Formed: C-O in NCC1COC(O)C1 98.8, C-H in C=O 88.1
ΔH = 196.4 - 186.9 = 9.5 kcal/mol

NCC1COC(CN)C1 + OO → NCO + NCC1CC(O)CO1
Broken: C-C in NCC1COC(CN)C1 80.4, O-O in OO 50.1
Formed: C-O in NCO 92.4, C-O in NCC1CC(O)CO1 98.2
ΔH = 130.5 - 190.6 = -60.1 kcal/mol